## Bond dissociation enthalpies (calculated, isolated molecules, 298.15 K, some bonds left out, machine-learned potential, ±2 kJ/mol)

### FN1CCC(Br)CC1

bond: radicals formed | bond dissociation enthalpy (kJ/mol)
- F-N: [F] + BrC1CC[N]CC1 | 300
- C-Br: FN1CC[CH]CC1 + [Br] | 298
- C-H: FN1[CH]CC(Br)CC1 + [H] | 403
- C-H: FN1C[CH]C(Br)CC1 + [H] | 407
- C-H: FN1CC[C](Br)CC1 + [H] | 409

### FN1CCC(C(F)(F)F)CC1

- F-N: [F] + FC(F)(F)C1CC[N]CC1 | 302
- C-C: FN1CC[CH]CC1 + F[C](F)F | 419
- C-F: F[C](F)C1CCN(F)CC1 + [F] | 535
- C-H: FN1[CH]CC(C(F)(F)F)CC1 + [H] | 403
- C-H: FN1C[CH]C(C(F)(F)F)CC1 + [H] | 424
- C-H: FN1CC[C](C(F)(F)F)CC1 + [H] | 418

### FN1CCC(C2CC2)CC1

- F-N: [F] + C1CC(C2CC2)CC[N]1 | 303
- C-C: FN1CC[CH]CC1 + [CH]1CC1 | 413
- C-H: FN1C[CH]C(C2CC2)CC1 + [H] | 421
- C-H: FN1CC[C](C2CC2)CC1 + [H] | 404
- C-H: FN1CCC([C]2CC2)CC1 + [H] | 447
- C-H: FN1CCC(C2[CH]C2)CC1 + [H] | 456